Distorted molecules, computed positions (Å) and forces (eV/Å, ±0.009). Atoms in the order of the SMILES, hydrogens last

CN(C)CC(=O)C(=O)Cc1ccc(Cl)cc1

Energy above the relaxed shape: 2.796 eV

atom,x (Å),y (Å),z (Å),Fx (eV/Å),Fy (eV/Å),Fz (eV/Å)
C1,2.058,-2.322,0.480,-3.744,1.448,-1.288
N2,2.814,-1.147,0.120,3.277,-1.240,0.754
C3,4.054,-1.171,0.930,0.000,0.320,1.049
C4,2.209,0.096,0.325,-2.160,0.842,-2.199
C5,1.151,0.337,-0.822,-0.215,-2.010,0.059
O6,0.814,-0.478,-1.688,0.882,1.401,1.394
C7,0.440,1.658,-0.730,0.141,0.182,-0.658
O8,0.914,2.526,-0.040,-0.101,0.379,0.292
C9,-0.801,1.806,-1.564,-0.644,2.245,-0.907
C10,-1.945,1.144,-0.886,-1.033,2.032,4.044
C11,-2.366,-0.125,-1.093,-0.083,-2.755,-3.584
C12,-3.411,-0.858,-0.481,1.717,10.990,5.626
C13,-4.024,-0.090,0.606,1.547,-0.081,-1.118
Cl14,-5.377,-0.841,1.486,0.870,0.706,-0.458
C15,-3.537,1.299,1.019,0.979,-6.416,-5.046
C16,-2.527,1.878,0.321,-0.340,-3.957,-2.833
H17,2.609,-3.224,0.327,0.336,-0.385,-0.281
H18,1.686,-2.282,1.529,0.236,-0.051,-0.282
H19,1.092,-2.266,-0.229,2.058,-0.706,1.642
H20,3.791,-1.049,2.030,0.270,-0.110,-0.898
H21,4.618,-2.118,0.861,-0.445,0.376,-0.323
H22,4.726,-0.333,0.677,-0.353,-0.402,-0.089
H23,1.666,0.211,1.264,-0.102,0.085,0.408
H24,2.871,0.960,0.207,0.264,-0.413,0.282
H25,-0.665,1.397,-2.586,0.095,0.285,0.641
H26,-1.027,2.952,-1.596,0.504,-2.024,-0.195
H27,-2.002,-0.663,-2.054,-0.044,1.029,1.721
H28,-3.726,-1.691,-0.755,-2.580,-7.231,-2.363
H29,-4.090,1.622,1.743,-2.631,2.648,4.267
H30,-2.321,2.830,0.597,1.301,2.812,0.341

CP(C)C[C@H](CC=O)c1ccccc1

Energy above the relaxed shape: 0.416 eV

atom,x (Å),y (Å),z (Å),Fx (eV/Å),Fy (eV/Å),Fz (eV/Å)
C1,2.454,1.725,1.891,1.305,-0.496,0.313
P2,1.633,0.364,0.991,0.196,-0.148,-0.572
C3,2.159,0.847,-0.736,-1.225,0.859,0.546
C4,-0.103,1.006,1.062,0.815,1.032,-0.244
C5,-1.177,0.044,0.676,-0.647,-1.781,-0.966
C6,-1.319,-1.084,1.692,0.789,-0.274,0.405
C7,-1.912,-0.641,3.010,0.921,-2.925,-0.982
O8,-2.335,0.429,3.232,-1.060,2.871,0.702
C9,-0.949,-0.522,-0.752,-0.384,1.474,1.511
C10,-1.345,0.314,-1.810,0.184,0.098,0.327
C11,-1.084,-0.071,-3.098,-0.084,0.628,-2.416
C12,-0.437,-1.295,-3.388,-0.650,1.303,1.794
C13,-0.067,-2.080,-2.317,0.267,-0.905,0.436
C14,-0.306,-1.714,-0.978,-0.578,0.617,-2.073
H15,2.207,1.655,2.957,-0.012,0.167,-0.214
H16,2.210,2.701,1.493,-0.122,0.268,-0.009
H17,3.570,1.574,1.809,-1.114,0.188,0.055
H18,1.674,0.230,-1.474,-0.211,-0.270,-0.208
H19,1.883,1.907,-0.941,0.230,-0.608,0.143
H20,3.210,0.727,-0.841,0.924,-0.073,0.018
H21,-0.249,1.395,2.059,-0.154,-0.165,0.549
H22,-0.159,1.906,0.449,0.024,0.039,-0.302
H23,-2.140,0.538,0.619,-0.137,0.366,0.192
H24,-1.937,-1.918,1.326,0.071,0.218,0.023
H25,-0.320,-1.536,1.934,-0.694,0.288,-0.206
H26,-1.963,-1.451,3.759,0.027,-0.035,0.211
H27,-1.805,1.291,-1.614,0.141,-0.540,0.031
H28,-1.365,0.614,-3.970,0.353,-1.060,1.383
H29,-0.249,-1.560,-4.381,0.276,-0.473,-1.217
H30,0.401,-3.043,-2.479,0.074,0.046,-0.179
H31,-0.063,-2.371,-0.200,0.474,-0.709,0.948

C=CC/C(=N/CN)OC

Energy above the relaxed shape: 4.645 eV

atom,x (Å),y (Å),z (Å),Fx (eV/Å),Fy (eV/Å),Fz (eV/Å)
C1,0.974,0.572,-2.172,-3.967,2.643,-3.917
C2,1.768,-0.045,-1.443,7.402,-3.695,1.072
C3,1.612,-0.475,-0.062,-2.788,-3.218,0.150
C4,0.255,-0.170,0.465,-5.239,3.384,1.216
N5,-0.215,0.899,1.147,12.970,-4.447,-4.432
C6,-1.369,1.032,1.600,-9.326,1.321,3.511
N7,-1.501,2.085,2.694,-5.716,6.736,-12.717
O8,-0.880,-0.871,-0.050,1.297,-1.442,0.246
C9,-0.623,-2.151,-0.610,3.350,-1.071,-3.134
H10,0.008,0.838,-1.803,-0.580,0.384,-0.024
H11,1.193,0.722,-3.226,-0.110,0.291,0.318
H12,2.799,-0.352,-1.952,-2.068,0.514,1.306
H13,2.256,-0.120,0.617,2.669,1.908,2.099
H14,1.752,-1.620,0.109,-0.220,1.715,-0.830
H15,-2.039,1.248,0.752,-0.588,0.193,0.423
H16,-1.783,0.165,2.138,-0.040,-0.371,-0.543
H17,-1.081,1.674,3.318,6.534,-3.602,8.627
H18,-1.149,3.015,2.096,-0.393,-3.093,3.422
H19,0.009,-2.873,0.043,-1.533,1.242,-0.669
H20,-1.491,-2.669,-1.100,0.392,0.935,1.214
H21,0.150,-2.009,-1.625,-2.048,-0.325,2.661

CC(=O)/C=C/C=N\C1CCC1

Energy above the relaxed shape: 3.379 eV

atom,x (Å),y (Å),z (Å),Fx (eV/Å),Fy (eV/Å),Fz (eV/Å)
C1,3.349,-0.354,0.850,1.667,0.650,5.432
C2,3.473,0.932,0.140,-4.188,-2.539,0.418
O3,4.492,1.468,0.136,5.072,3.531,-0.559
C4,2.257,1.428,-0.521,0.013,2.556,-1.178
C5,1.084,0.801,-0.506,0.204,2.167,-2.314
C6,-0.099,1.369,-1.236,10.298,2.931,1.250
N7,-1.160,0.942,-1.120,-11.433,-3.793,-0.969
C8,-1.543,-0.315,-0.596,-1.453,3.442,2.104
C9,-2.907,-0.813,-0.824,-1.222,-6.062,-0.094
C10,-2.953,-1.359,0.706,-2.195,4.596,-0.015
C11,-1.865,-0.228,0.911,5.168,-8.425,-0.046
H12,3.072,-1.103,0.241,-1.175,-2.698,-2.129
H13,2.559,-0.275,1.729,1.632,-0.218,-1.727
H14,4.421,-0.656,1.314,-2.597,0.873,-0.990
H15,2.325,2.459,-1.060,0.058,-1.951,0.953
H16,0.955,-0.099,-0.043,-0.282,-2.235,1.259
H17,0.022,2.324,-1.673,0.575,1.144,-0.621
H18,-0.906,-1.057,-0.788,2.968,-2.841,-0.652
H19,-3.116,-1.758,-1.544,0.777,2.417,1.079
H20,-3.641,-0.131,-0.968,-1.972,2.332,-0.579
H21,-3.894,-1.161,1.363,1.353,-0.252,-1.476
H22,-2.779,-2.367,0.772,1.299,-2.186,0.292
H23,-2.258,0.600,1.185,-2.580,5.542,1.736
H24,-0.935,-0.545,1.595,-1.986,1.016,-1.175